# Geometry and vibrations of C#C[C@@H](S[C@@]1(NN)CCCSC1)N1CNCC[C@@H]1C, C13H24N4S2, calculated (isolated molecules, Å, at the energy minimum)

43
C#C[C@@H](S[C@@]1(NN)CCCSC1)N1CNCC[C@@H]1C C13H24N4S2
C 1.35 2.53 0.46
C 0.85 1.52 0.01
C 0.24 0.34 -0.61
S -0.94 -0.54 0.49
C 0.06 -0.87 2.04
N 0.29 0.28 2.88
N -0.84 1.07 3.20
C -0.81 -1.90 2.78
C -0.16 -2.41 4.06
C 1.14 -3.16 3.77
S 2.39 -2.09 3.03
C 1.41 -1.48 1.64
N -0.47 0.62 -1.85
C -1.48 1.68 -1.68
N -2.35 1.80 -2.82
C -1.57 2.07 -4.02
C -0.44 1.08 -4.22
C 0.42 0.94 -2.97
C 1.49 -0.12 -3.19
H 1.78 3.40 0.88
H 1.03 -0.38 -0.84
H 0.96 0.90 2.44
H -1.30 0.66 4.00
H -1.50 1.06 2.42
H -1.78 -1.46 3.00
H -0.99 -2.74 2.10
H -0.85 -3.09 4.56
H 0.05 -1.58 4.73
H 0.95 -4.01 3.11
H 1.59 -3.54 4.69
H 1.23 -2.29 0.93
H 2.03 -0.73 1.16
H -0.99 2.65 -1.53
H -2.07 1.45 -0.79
H -2.85 0.92 -2.93
H -2.24 2.08 -4.88
H -1.17 3.08 -3.93
H -0.85 0.09 -4.46
H 0.19 1.39 -5.06
H 0.91 1.91 -2.78
H 2.28 -0.09 -2.44
H 1.04 -1.11 -3.20
H 1.97 0.05 -4.16

Frequencies (harmonic, cm-1): 19, 37, 52, 61, 97, 105, 126, 138, 148, 155, 182, 194, 222, 238, 258, 283, 302, 312, 338, 343, 361, 369, 377, 409, 419, 444, 458, 476, 479, 491, 552, 587, 646, 665, 672, 690, 697, 752, 770, 791, 795, 825, 844, 852, 870, 877, 894, 927, 945, 954, 968, 975, 985, 1020, 1031, 1056, 1068, 1070, 1101, 1106, 1131, 1144, 1167, 1171, 1199, 1209, 1212, 1237, 1246, 1262, 1281, 1289, 1292, 1323, 1325, 1329, 1331, 1355, 1365, 1379, 1381, 1385, 1389, 1402, 1414, 1422, 1462, 1470, 1476, 1478, 1494, 1495, 1500, 1506, 1509, 1518, 1536, 1675, 2152, 2927, 2979, 3025, 3031, 3032, 3036, 3037, 3041, 3043, 3078, 3082, 3096, 3097, 3099, 3108, 3111, 3117, 3118, 3122, 3409, 3454, 3511, 3550, 3563
Zero-point energy: 977.7 kJ/mol
Entropy at 298.15 K (vibrations below 60 cm^-1 counted as 60): 607.1 J/(mol K)
Rotational constants (GHz): 0.663, 0.168, 0.159